Torsional energies, calculated (isolated molecules, the rest relaxed at each angle, atoms numbered as in the SMILES, hydrogens last, ±0.4 kJ/mol)

**O=C1C[C@@H]([N+](=O)[O-])C(=O)N1**

| C3-C4-N5-O6 angle (degrees) | energy (kJ/mol) |
| --- | --- |
| 0 | 8 |
| 30 | 1 |
| 60 | 0 |
| 90 | 4 |
| 120 | 9 |
| 150 | 12 |
| 180 | 8 |
| 210 | 1 |
| 240 | 0 |
| 270 | 4 |
| 300 | 9 |
| 330 | 12 |

**Clc1ccc(C2=NOCC2)cc1**

| C4-C5-C6-N7 angle (degrees) | energy (kJ/mol) |
| --- | --- |
| 0 | 0 |
| 30 | 3 |
| 60 | 13 |
| 90 | 20 |
| 120 | 13 |
| 150 | 3 |
| 180 | 0 |
| 210 | 3 |
| 240 | 13 |
| 270 | 20 |
| 300 | 13 |
| 330 | 3 |

**O=C1NC[C@@H]1S**

| C4-C5-S6-H11 angle (degrees) | energy (kJ/mol) |
| --- | --- |
| 0 | 11 |
| 30 | 11 |
| 60 | 5 |
| 90 | 4 |
| 120 | 8 |
| 150 | 7 |
| 180 | 2 |
| 210 | 0 |
| 240 | 1 |
| 270 | 2 |
| 300 | 1 |
| 330 | 5 |

**CC(C)(C)C=S**

| C1-C2-C5-S6 angle (degrees) | energy (kJ/mol) |
| --- | --- |
| 0 | 0 |
| 30 | 3 |
| 60 | 6 |
| 90 | 3 |
| 120 | 0 |
| 150 | 3 |
| 180 | 6 |
| 210 | 3 |
| 240 | 0 |
| 270 | 3 |
| 300 | 6 |
| 330 | 3 |

**O=C(O)c1ncccn1**

| O1-C2-C4-N5 angle (degrees) | energy (kJ/mol) |
| --- | --- |
| 0 | 0 |
| 30 | 7 |
| 60 | 23 |
| 90 | 31 |
| 120 | 22 |
| 150 | 7 |
| 180 | 0 |
| 210 | 7 |
| 240 | 22 |
| 270 | 31 |
| 300 | 23 |
| 330 | 7 |